Conformers, calculated (isolated molecules, atoms numbered as in the SMILES, hydrogens last, ±0.004 eV):

**CSCS(=O)(=O)NCS(C)(=O)=O**

conformer: shape | ΔE (eV)
- 1: C1-S2-C3-S4 -82°; S2-C3-S4-O5 -173°; C3-S4-N7-C8 103°; S4-N7-C8-S9 103°; N7-C8-S9-C10 -70° | 0.000
- 2: C1-S2-C3-S4 -81°; S2-C3-S4-O5 57°; C3-S4-N7-C8 -128°; S4-N7-C8-S9 -94°; N7-C8-S9-C10 69° | 0.026
- 3: C1-S2-C3-S4 -96°; S2-C3-S4-O5 -61°; C3-S4-N7-C8 -103°; S4-N7-C8-S9 -103°; N7-C8-S9-C10 74° | 0.064
- 4: C1-S2-C3-S4 82°; S2-C3-S4-O5 -65°; C3-S4-N7-C8 -115°; S4-N7-C8-S9 -98°; N7-C8-S9-C10 70° | 0.086
- 5: C1-S2-C3-S4 -82°; S2-C3-S4-O5 -69°; C3-S4-N7-C8 -113°; S4-N7-C8-S9 -98°; N7-C8-S9-C10 69° | 0.095

**N#CCNS(=O)(=O)CC#N**

- 1: C2-C3-N4-S5 -72°; C3-N4-S5-O6 -34°; N4-S5-C8-C9 54° | 0.000
- 2: C2-C3-N4-S5 86°; C3-N4-S5-O6 -146°; N4-S5-C8-C9 -54° | 0.058
- 3: C2-C3-N4-S5 175°; C3-N4-S5-O6 11°; N4-S5-C8-C9 57° | 0.067
- 4: C2-C3-N4-S5 82°; C3-N4-S5-O6 36°; N4-S5-C8-C9 179° | 0.114

**N#CCNS(=O)(=O)CC(F)(F)F**

- 1: C2-C3-N4-S5 -77°; C3-N4-S5-O6 -168°; N4-S5-C8-C9 69°; S5-C8-C9-F10 -170° | 0.000
- 2: C2-C3-N4-S5 139°; C3-N4-S5-O6 145°; N4-S5-C8-C9 72°; S5-C8-C9-F10 70° | 0.083
- 3: C2-C3-N4-S5 -90°; C3-N4-S5-O6 7°; N4-S5-C8-C9 70°; S5-C8-C9-F10 68° | 0.088
- 4: C2-C3-N4-S5 83°; C3-N4-S5-O6 169°; N4-S5-C8-C9 -176°; S5-C8-C9-F10 -57° | 0.109

**N#CCNS(=O)(=O)CCO**

- 1: C2-C3-N4-S5 -80°; C3-N4-S5-O6 -150°; N4-S5-C8-C9 70°; S5-C8-C9-O10 73°; C8-C9-O10-H18 -59°; hydrogen bond O10-H···O6 2.09 Å | 0.000
- 2: C2-C3-N4-S5 -77°; C3-N4-S5-O6 -147°; N4-S5-C8-C9 171°; S5-C8-C9-O10 -75°; C8-C9-O10-H18 58°; hydrogen bond O10-H···O6 2.15 Å | 0.038
- 3: C2-C3-N4-S5 -168°; C3-N4-S5-O6 43°; N4-S5-C8-C9 -70°; S5-C8-C9-O10 66°; C8-C9-O10-H18 -178°; hydrogen bond N4-H···O10 2.23 Å | 0.040
- 4: C2-C3-N4-S5 -168°; C3-N4-S5-O6 -147°; N4-S5-C8-C9 70°; S5-C8-C9-O10 73°; C8-C9-O10-H18 -60°; hydrogen bond O10-H···O6 2.09 Å | 0.047
- 5: C2-C3-N4-S5 -81°; C3-N4-S5-O6 -51°; N4-S5-C8-C9 59°; S5-C8-C9-O10 -163°; C8-C9-O10-H18 76° | 0.050